# Computed reaction enthalpies from bond strengths (isolated molecules, 298.15 K, bond dissociation enthalpies in kcal/mol, ±0.5 kcal/mol)

CC#CCC(F)N(C)C + hydrogen peroxide (OO) -> CN(C)C(F)CO + CC#CO; broken C-C in CC#CCC(F)N(C)C 124.2, O-O in hydrogen peroxide (OO) 50.1; formed C-O in CN(C)C(F)CO 95.4, C-O in CC#CO 120.5; ΔH 174.3 - 215.9 = -41.6 kcal/mol

CC(=O)C(C)F + chlorine (ClCl) -> CC(=O)C(F)CCl + hydrogen chloride (Cl); broken C-H in CC(=O)C(C)F 102.8, Cl-Cl in chlorine (ClCl) 57.8; formed C-Cl in CC(=O)C(F)CCl 83.8, H-Cl in hydrogen chloride (Cl) 103.0; ΔH 160.6 - 186.8 = -26.2 kcal/mol